Conformers, calculated (gas phase, atoms numbered as in the SMILES, hydrogens last, ±0.4 kJ/mol)

**C=CCCC(=O)OC(=O)CB(O)O**

conformer	shape	ΔE (kJ/mol)
1	C1-C2-C3-C4 -117°; C2-C3-C4-C5 56°; C3-C4-C5-O6 -129°; C4-C5-O7-C8 -152°; C5-O7-C8-O9 22°; hydrogen bond O12-H···O9 1.93 Å	0.00
2	C1-C2-C3-C4 -119°; C2-C3-C4-C5 -59°; C3-C4-C5-O6 119°; C4-C5-O7-C8 138°; C5-O7-C8-O9 -22°; hydrogen bond O12-H···O9 1.96 Å	0.31
3	C1-C2-C3-C4 -116°; C2-C3-C4-C5 -56°; C3-C4-C5-O6 120°; C4-C5-O7-C8 176°; C5-O7-C8-O9 -169°	9.59

**C=CCCC(=O)OC(=O)CBr**

conformer	shape	ΔE (kJ/mol)
1	C1-C2-C3-C4 -117°; C2-C3-C4-C5 -68°; C3-C4-C5-O6 -11°; C4-C5-O7-C8 -164°; C5-O7-C8-O9 -145°	0.00
2	C1-C2-C3-C4 -116°; C2-C3-C4-C5 -68°; C3-C4-C5-O6 -13°; C4-C5-O7-C8 163°; C5-O7-C8-O9 144°	0.65
3	C1-C2-C3-C4 117°; C2-C3-C4-C5 177°; C3-C4-C5-O6 -1°; C4-C5-O7-C8 -164°; C5-O7-C8-O9 -145°	1.05
4	C1-C2-C3-C4 111°; C2-C3-C4-C5 -72°; C3-C4-C5-O6 -22°; C4-C5-O7-C8 163°; C5-O7-C8-O9 145°	1.55
5	C1-C2-C3-C4 -4°; C2-C3-C4-C5 -73°; C3-C4-C5-O6 -20°; C4-C5-O7-C8 -176°; C5-O7-C8-O9 -135°	3.41

**C=CCCC(=O)OC(=O)CC(=O)OC**

conformer	shape	ΔE (kJ/mol)
1	C1-C2-C3-C4 115°; C2-C3-C4-C5 68°; C3-C4-C5-O6 10°; C4-C5-O7-C8 -157°; C5-O7-C8-O9 -160°	0.00
2	C1-C2-C3-C4 4°; C2-C3-C4-C5 66°; C3-C4-C5-O6 -131°; C4-C5-O7-C8 159°; C5-O7-C8-O9 160°	3.03
3	C1-C2-C3-C4 -1°; C2-C3-C4-C5 -179°; C3-C4-C5-O6 16°; C4-C5-O7-C8 -40°; C5-O7-C8-O9 -22°	4.14
4	C1-C2-C3-C4 -117°; C2-C3-C4-C5 -179°; C3-C4-C5-O6 -122°; C4-C5-O7-C8 159°; C5-O7-C8-O9 160°	4.38
5	C1-C2-C3-C4 -118°; C2-C3-C4-C5 179°; C3-C4-C5-O6 -57°; C4-C5-O7-C8 -55°; C5-O7-C8-O9 -15°	4.84

**C=CCCC(=O)OC(=O)CC(F)(F)F**

conformer	shape	ΔE (kJ/mol)
1	C1-C2-C3-C4 117°; C2-C3-C4-C5 68°; C3-C4-C5-O6 10°; C4-C5-O7-C8 172°; C5-O7-C8-O9 131°	0.00
2	C1-C2-C3-C4 -116°; C2-C3-C4-C5 56°; C3-C4-C5-O6 -124°; C4-C5-O7-C8 -165°; C5-O7-C8-O9 -149°	0.04
3	C1-C2-C3-C4 -119°; C2-C3-C4-C5 -178°; C3-C4-C5-O6 0°; C4-C5-O7-C8 -170°; C5-O7-C8-O9 -132°	0.53
4	C1-C2-C3-C4 2°; C2-C3-C4-C5 70°; C3-C4-C5-O6 35°; C4-C5-O7-C8 -50°; C5-O7-C8-O9 -12°	3.72
5	C1-C2-C3-C4 -111°; C2-C3-C4-C5 69°; C3-C4-C5-O6 36°; C4-C5-O7-C8 -48°; C5-O7-C8-O9 -13°	3.95